Reaction enthalpies from bond strengths (computed, isolated molecules, 298.15 K, bond dissociation enthalpies in kJ/mol, ±2 kJ/mol)

CC(CCO)OC(=O)CCO + hydrogen chloride (Cl) -> CC(CCCl)OC(=O)CCO + water (O); broken C-O in CC(CCO)OC(=O)CCO 392, Cl-H in hydrogen chloride (Cl) 431; formed C-Cl in CC(CCCl)OC(=O)CCO 357, O-H in water (O) 496; ΔH 823 - 853 = -30 kJ/mol